## Geometry and vibrations of C=CCN(C=O)C[SiH3], C5H11NOSi, computed (isolated molecules, Å, at the energy minimum)

Harmonic vibrations (cm^-1): 38, 55, 85, 111, 130, 190, 300, 322, 357, 404, 425, 496, 580, 610, 733, 762, 857, 910, 929, 938, 953, 960, 971, 974, 1018, 1021, 1151, 1171, 1256, 1291, 1313, 1317, 1373, 1423, 1442, 1462, 1474, 1489, 1694, 1740, 2239, 2254, 2280, 2985, 3032, 3051, 3084, 3113, 3143, 3160, 3239
Zero-point energy: 397 kJ/mol
Entropy at 298.15 K (vibrations below 60 cm^-1 counted as 60): 419.9 J/(mol K)
Rotational constants (GHz): 1.982, 1.189, 0.821

19
C=CCN(C=O)C[SiH3]
H -2.944 0.101 -2.177
C 2.045 -0.232 -0.032
H 2.303 1.000 -1.718
H -3.246 0.811 0.116
N -0.265 -0.254 0.784
H 2.366 -1.124 0.494
C 2.622 0.117 -1.180
H 3.429 -0.461 -1.605
Si -2.265 0.575 -0.955
C -0.997 -0.704 -0.395
C -0.728 -0.578 2.013
H -0.097 -0.176 2.820
H 1.234 0.900 1.591
C 0.931 0.546 0.604
H -0.281 -0.923 -1.187
H -1.509 -1.630 -0.135
H -1.571 1.845 -1.258
O -1.728 -1.238 2.225
H 0.702 1.425 -0.005